# Bond dissociation enthalpies of OCCC(Cl)N(CO)c1nnon1 (calculated, gas phase, 298.15 K, some bonds left out, ±0.6 kcal/mol)

| bond | radicals formed | bond dissociation enthalpy (kcal/mol) |
| --- | --- | --- |
| C-O | [OH] + [CH2]CC(Cl)N(CO)c1nnon1 | 94.9 |
| C-C | [CH2]O + [CH2]C(Cl)N(CO)c1nnon1 | 87.8 |
| C-C | [CH2]CO + OCN([CH]Cl)c1nnon1 | 87.6 |
| C-Cl | OCC[CH]N(CO)c1nnon1 + [Cl] | 80.2 |
| C-O | [CH2]N(c1nnon1)C(Cl)CCO + [OH] | 92.3 |
| C-N | OCCC(Cl)[N]CO + [c]1nnon1 | 111.0 |
| O-H | [O]CCC(Cl)N(CO)c1nnon1 + [H] | 105.4 |
| C-H | O[CH]CC(Cl)N(CO)c1nnon1 + [H] | 95.4 |
| C-H | OC[CH]C(Cl)N(CO)c1nnon1 + [H] | 100.0 |
| C-H | OCC[C](Cl)N(CO)c1nnon1 + [H] | 95.5 |
| C-H | O[CH]N(c1nnon1)C(Cl)CCO + [H] | 95.6 |
| O-H | [O]CN(c1nnon1)C(Cl)CCO + [H] | 106.5 |